A distorted molecule, calculated positions (Å) and forces (eV/Å, ±0.009). Atoms in the order of the SMILES, hydrogens last

C=C/C=C(/C(=O)c1cccs1)c1ccc(N)cc1

Energy above the relaxed shape: 2.54 eV

C1: at (-1.02, 2.18, -3.97); force (-0.86, 2.79, -6.58)
C2: at (-0.62, 1.80, -2.84); force (1.56, -1.54, 5.87)
C3: at (-1.50, 1.12, -1.89); force (0.90, -1.65, 0.62)
C4: at (-1.15, 0.43, -0.72); force (0.06, 3.35, -1.66)
C5: at (-2.33, -0.07, 0.02); force (3.12, -2.07, 1.40)
O6: at (-3.40, 0.37, -0.15); force (-3.39, 1.16, -0.34)
C7: at (-2.08, -1.18, 0.99); force (0.97, -1.07, -0.44)
C8: at (-0.93, -2.03, 1.08); force (-1.58, 0.17, 1.85)
C9: at (-1.16, -3.07, 2.09); force (0.44, 0.79, -2.13)
C10: at (-2.46, -3.04, 2.48); force (0.38, -3.24, 3.00)
S11: at (-3.41, -1.82, 1.97); force (0.16, 2.06, -1.71)
C12: at (0.22, 0.66, -0.12); force (-1.18, -3.82, -2.28)
C13: at (1.29, 0.02, -0.80); force (-3.19, 1.52, -2.45)
C14: at (2.52, 0.10, -0.36); force (3.01, -0.99, 0.03)
C15: at (2.76, 0.56, 0.90); force (0.17, 0.16, -0.18)
N16: at (3.96, 0.42, 1.49); force (5.44, 2.60, 2.14)
C17: at (1.72, 1.02, 1.59); force (-1.75, 1.87, 5.67)
C18: at (0.40, 0.97, 1.18); force (2.79, 0.24, -1.99)
H19: at (-0.32, 2.74, -4.65); force (-0.81, -0.73, 0.86)
H20: at (-2.02, 2.06, -4.41); force (0.42, -0.22, 0.62)
H21: at (0.38, 2.02, -2.46); force (-0.12, -0.09, -0.33)
H22: at (-2.51, 1.01, -2.26); force (-0.38, -0.08, 0.22)
H23: at (0.05, -1.93, 0.63); force (-0.51, 0.38, -0.19)
H24: at (-0.39, -3.81, 2.29); force (-0.57, 0.20, 0.24)
H25: at (-2.91, -3.76, 3.23); force (0.62, 0.95, -1.02)
H26: at (1.15, -0.29, -1.83); force (-0.34, -0.28, 0.15)
H27: at (3.33, -0.30, -0.95); force (0.20, -0.08, -0.07)
H28: at (4.23, 1.18, 2.28); force (-1.36, -2.34, -2.25)
H29: at (4.79, 0.52, 0.83); force (-1.63, -0.49, 0.87)
H30: at (1.86, 1.40, 2.72); force (0.01, -0.89, -2.52)
H31: at (-0.41, 1.35, 1.63); force (-2.58, 1.33, 2.57)